Calculated geometry (isolated molecules, Å, at the energy minimum):

36
C14H20OSi
H -0.882 0.460 2.078
C 1.723 -0.241 0.858
H 1.244 -0.091 -0.109
C -0.048 4.074 -3.272
H 0.870 -3.099 -0.438
C -1.045 1.654 -2.337
H 1.059 -4.191 0.933
H -2.704 -1.957 1.478
H 2.802 -0.281 0.696
H -2.080 1.508 -4.198
C 1.411 -3.255 0.496
C -1.409 2.109 -3.601
C 0.311 3.607 -2.015
H 2.468 -3.377 0.253
C 2.156 -2.107 3.223
H -0.897 -2.508 2.924
O -1.556 0.437 -1.962
H 0.987 4.181 -1.397
C -0.906 3.315 -4.065
C -0.177 2.392 -1.540
H 1.861 -3.032 3.720
H 3.221 -2.177 2.994
C -0.638 -1.754 2.187
C -1.655 0.183 -0.620
Si 1.151 -1.825 1.671
H -1.190 3.667 -5.046
H -2.038 -0.347 3.226
H 1.517 0.630 1.483
H 0.134 2.019 -0.575
H 0.339 5.015 -3.634
H 2.019 -1.289 3.932
H -1.837 1.048 0.007
C -1.595 -1.059 -0.149
H -1.423 -1.870 -0.848
C -1.391 -0.449 2.367
C -1.803 -1.390 1.280

Structure: C[Si](C)(C)[C@H]1C[C@H]1/C=C/Oc1ccccc1

36
C14H20OSi
C 3.214 -1.088 -0.480
C 1.866 1.420 0.588
O -1.775 0.506 -1.439
C -3.562 -0.230 0.026
H -2.554 2.218 -0.545
C -1.638 1.667 -0.716
H 0.725 0.432 -1.055
C 1.725 -1.152 2.185
C -4.404 -1.920 -2.021
H 2.235 -2.066 2.491
C -5.098 -1.896 -0.813
C 2.096 2.131 -0.724
H -5.196 -1.036 1.148
H 3.853 -0.521 -1.160
Si 2.798 -0.116 1.061
C 0.820 1.366 -0.519
H 1.590 2.080 1.405
H 3.750 -2.000 -0.211
H -3.216 0.406 0.828
H 1.456 -0.602 3.088
H 2.818 1.718 -1.414
H -2.752 -1.101 -3.145
H 5.013 0.968 1.302
H -0.400 3.059 0.172
C 4.374 0.361 1.945
H 4.942 -0.521 2.246
C -4.672 -1.053 0.203
H 4.160 0.941 2.844
C -3.301 -1.101 -2.214
C -0.440 2.098 -0.326
H 0.799 -1.436 1.681
C -2.888 -0.254 -1.189
H -4.726 -2.574 -2.818
H 2.030 3.209 -0.730
H -5.960 -2.531 -0.669
H 2.319 -1.385 -1.028

Structure: C[Si](C)(C)[C@H]1C[C@@H]1/C=C\Oc1ccccc1